Calculated conformers (isolated molecules, atoms numbered as in the SMILES, hydrogens last, from a machine-learned potential, ±0.1 kcal/mol):

C[C@@H](C#N)CC(C)(C)C:

conformer: shape | energy above the lowest (kcal/mol)
1: C1-C2-C5-C6 161°; C2-C5-C6-C7 -63° | 0.00
2: C1-C2-C5-C6 98°; C2-C5-C6-C7 -55° | 1.31
3: C1-C2-C5-C6 -55°; C2-C5-C6-C7 76° | 2.84

C[C@@H](C#N)CC(N)=O:

1: C1-C2-C5-C6 69°; C2-C5-C6-N7 -157°; C5-C6-N7-H15 -4° | 0.00
2: C1-C2-C5-C6 -52°; C2-C5-C6-N7 -74°; C5-C6-N7-H15 174° | 0.48
3: C1-C2-C5-C6 170°; C2-C5-C6-N7 93°; C5-C6-N7-H15 -17° | 0.63
4: C1-C2-C5-C6 -67°; C2-C5-C6-N7 -169°; C5-C6-N7-H15 13° | 2.64

16
C[C@@H](C#N)CC(N)=O conformer 1, 0.00 kcal/mol
C 0.9706 0.3610 1.4896
C 1.0677 -0.2988 0.1148
C 1.7657 -1.5849 0.2144
N 2.2948 -2.6091 0.3064
C -0.3068 -0.5187 -0.5163
C -0.9433 0.8034 -0.9045
N -2.2964 0.7799 -1.0057
O -0.2885 1.8032 -1.1238
H 0.4786 1.3259 1.3931
H 1.9593 0.5166 1.9142
H 0.3997 -0.2666 2.1732
H 1.6425 0.3443 -0.5517
H -0.9524 -1.0717 0.1680
H -0.2131 -1.1148 -1.4259
H -2.8184 -0.0660 -0.8858
H -2.7599 1.5964 -1.3600

16
C[C@@H](C#N)CC(N)=O conformer 2, 0.48 kcal/mol
C 0.6556 1.2437 1.0972
C 0.7065 -0.2571 0.8138
C -0.4247 -0.9482 1.4445
N -1.3388 -1.5036 1.8857
C 0.7469 -0.5716 -0.6937
C -0.3641 0.1055 -1.4775
N -1.6057 -0.4196 -1.3155
O -0.1434 1.0550 -2.2046
H 1.5166 1.7260 0.6391
H 0.6690 1.4346 2.1675
H -0.2443 1.6868 0.6752
H 1.6092 -0.6773 1.2597
H 0.7126 -1.6506 -0.8450
H 1.6814 -0.1904 -1.0970
H -2.3719 0.0682 -1.7433
H -1.8049 -1.1014 -0.6061

16
C[C@@H](C#N)CC(N)=O conformer 3, 0.63 kcal/mol
C -1.4188 1.5038 0.7608
C -0.1356 0.7928 0.3352
C 0.5262 0.1981 1.5028
N 1.0172 -0.3280 2.4087
C -0.4154 -0.3028 -0.7060
C 0.8714 -0.8358 -1.3050
N 1.3944 -1.9346 -0.6977
O 1.3903 -0.3014 -2.2654
H -1.8744 1.9764 -0.1068
H -1.2123 2.2674 1.5068
H -2.1272 0.7927 1.1826
H 0.5557 1.5141 -0.1037
H -0.9856 0.1391 -1.5198
H -1.0067 -1.0970 -0.2493
H 1.0946 -2.1895 0.2261
H 2.3263 -2.1953 -0.9694

16
C[C@@H](C#N)CC(N)=O conformer 4, 2.64 kcal/mol
C 0.7371 1.1442 -1.4506
C -0.5315 0.4470 -0.9575
C -0.7354 -0.8382 -1.6393
N -0.9391 -1.8364 -2.1861
C -0.5885 0.2685 0.5615
C 0.4441 -0.6985 1.1168
N 0.2513 -1.0317 2.4223
O 1.3846 -1.1129 0.4723
H 0.8350 2.1072 -0.9505
H 0.6776 1.3184 -2.5227
H 1.6118 0.5404 -1.2341
H -1.3895 1.0639 -1.2327
H -0.4275 1.2406 1.0320
H -1.5835 -0.0686 0.8568
H -0.6061 -0.8189 2.8937
H 0.8596 -1.7250 2.8182

C[C@@H](C#N)CC1CC1:

1: C1-C2-C5-C6 178°; C2-C5-C6-C7 -81° | 0.00
2: C1-C2-C5-C6 -61°; C2-C5-C6-C7 161° | 0.69
3: C1-C2-C5-C6 64°; C2-C5-C6-C7 -92° | 0.85
4: C1-C2-C5-C6 173°; C2-C5-C6-C7 61° | 3.04
5: C1-C2-C5-C6 -63°; C2-C5-C6-C7 63° | 5.08

19
C[C@@H](C#N)CC1CC1 conformer 1, 0.00 kcal/mol
C 0.0545 2.5883 -0.3612
C -0.4072 1.2339 0.1736
C -1.8703 1.1350 0.1042
N -3.0214 1.0537 0.0251
C 0.2350 0.0697 -0.5896
C -0.1650 -1.2799 -0.0631
C 0.5387 -1.8272 1.1464
C 0.7792 -2.4355 -0.2096
H -0.2165 2.6931 -1.4104
H 1.1371 2.6638 -0.2754
H -0.3970 3.4082 0.1924
H -0.1373 1.1449 1.2282
H -0.0211 0.1579 -1.6481
H 1.3192 0.1830 -0.5109
H -1.2189 -1.5107 -0.1461
H -0.0367 -2.3937 1.8615
H 1.3335 -1.2306 1.5721
H 0.3630 -3.4108 -0.4069
H 1.7313 -2.2430 -0.6822

19
C[C@@H](C#N)CC1CC1 conformer 2, 0.69 kcal/mol
C -1.6354 -0.1842 1.2097
C -0.2604 -0.8420 1.3278
C -0.3187 -2.2221 0.8285
N -0.3632 -3.3004 0.4125
C 0.8494 -0.0699 0.5968
C 0.6307 0.0521 -0.8868
C 1.3756 1.1099 -1.6473
C -0.1086 1.2364 -1.4436
H -2.3787 -0.7435 1.7731
H -1.5896 0.8300 1.6037
H -1.9516 -0.1376 0.1707
H 0.0103 -0.9082 2.3834
H 0.9085 0.9281 1.0381
H 1.8032 -0.5643 0.7898
H 0.4843 -0.8877 -1.4039
H 2.0159 1.7691 -1.0794
H 1.7344 0.8683 -2.6353
H -0.7533 1.0828 -2.2952
H -0.4527 1.9830 -0.7426

19
C[C@@H](C#N)CC1CC1 conformer 3, 0.85 kcal/mol
C -1.1619 1.2787 -0.9857
C -1.4998 0.0419 -0.1534
C -2.5512 -0.7372 -0.8178
N -3.3623 -1.3608 -1.3576
C -0.2866 -0.8622 0.1122
C 0.7726 -0.1879 0.9414
C 1.8977 0.5542 0.2754
C 2.1599 -0.7616 0.9530
H -2.0485 1.8857 -1.1548
H -0.4178 1.8794 -0.4691
H -0.7585 0.9841 -1.9537
H -1.9073 0.3609 0.8091
H -0.6304 -1.7682 0.6146
H 0.1401 -1.1733 -0.8449
H 0.4236 0.2202 1.8821
H 1.9096 0.5699 -0.8046
H 2.2709 1.4505 0.7468
H 2.7066 -0.7537 1.8828
H 2.3432 -1.6206 0.3243

19
C[C@@H](C#N)CC1CC1 conformer 4, 3.04 kcal/mol
C -0.6300 2.3985 0.6775
C 0.0748 1.0903 0.3126
C 0.7252 0.5463 1.5110
N 1.2241 0.1395 2.4718
C -0.9107 0.1008 -0.3181
C -0.3517 -1.1877 -0.8856
C 0.3866 -2.2062 -0.0649
C 1.1146 -1.4248 -1.1250
H -1.4340 2.2121 1.3875
H -1.0564 2.8446 -0.2191
H 0.0641 3.1068 1.1241
H 0.8670 1.3040 -0.4069
H -1.6905 -0.1248 0.4135
H -1.3950 0.6474 -1.1301
H -1.0006 -1.6163 -1.6379
H 0.1731 -3.2459 -0.2594
H 0.6144 -1.9711 0.9629
H 1.4055 -1.9314 -2.0322
H 1.8194 -0.6821 -0.7816

C[C@@H](C#N)CS:

1: C1-C2-C5-S6 175°; C2-C5-S6-H13 64° | 0.00
2: C1-C2-C5-S6 -62°; C2-C5-S6-H13 -66° | 0.22
3: C1-C2-C5-S6 67°; C2-C5-S6-H13 -76° | 0.70
4: C1-C2-C5-S6 175°; C2-C5-S6-H13 -70° | 1.42
5: C1-C2-C5-S6 -62°; C2-C5-S6-H13 76° | 1.50

13
C[C@@H](C#N)CS conformer 1, 0.00 kcal/mol
C 0.8445 -0.3983 -1.3425
C -0.2441 0.1105 -0.3979
C -1.1842 -0.9693 -0.0763
N -1.9013 -1.8311 0.2074
C 0.3596 0.6664 0.8938
S -0.8401 1.4231 2.0143
H 1.4252 -1.1854 -0.8645
H 1.5150 0.4187 -1.6030
H 0.4126 -0.7993 -2.2564
H -0.8187 0.9030 -0.8792
H 0.9183 -0.1112 1.4119
H 1.0550 1.4647 0.6378
H -1.5417 0.3082 2.2546

13
C[C@@H](C#N)CS conformer 2, 0.22 kcal/mol
C -1.4117 -0.4047 0.3775
C 0.1114 -0.3995 0.4821
C 0.7010 -1.3508 -0.4670
N 1.1725 -2.0707 -1.2398
C 0.7286 0.9889 0.2693
S 0.4357 1.7157 -1.3619
H -1.8056 -1.4000 0.5677
H -1.7252 -0.0856 -0.6132
H -1.8272 0.2819 1.1135
H 0.4031 -0.7316 1.4813
H 1.7978 0.9606 0.4656
H 0.2756 1.6822 0.9769
H 1.1440 0.8135 -2.0519

13
C[C@@H](C#N)CS conformer 3, 0.70 kcal/mol
C 0.2910 0.9774 0.9058
C -0.6028 -0.0072 0.1567
C -1.6229 0.7207 -0.6092
N -2.4081 1.2935 -1.2364
C 0.1752 -0.9091 -0.8094
S 1.2962 -2.0671 0.0124
H 0.9954 0.4340 1.5314
H -0.3033 1.6281 1.5428
H 0.8448 1.5986 0.2027
H -1.1251 -0.6422 0.8740
H -0.5170 -1.5355 -1.3687
H 0.7274 -0.3067 -1.5282
H 2.2492 -1.1845 0.3262

13
C[C@@H](C#N)CS conformer 4, 1.42 kcal/mol
C -1.0203 1.2238 0.1438
C -0.0531 0.0713 0.4178
C -0.7682 -1.0463 1.0447
N -1.3751 -1.9096 1.5173
C 0.6319 -0.3872 -0.8715
S 1.8965 -1.6600 -0.6428
H -0.4765 2.0676 -0.2778
H -1.5094 1.5464 1.0598
H -1.7882 0.9161 -0.5642
H 0.7132 0.3992 1.1227
H -0.1047 -0.8262 -1.5436
H 1.0655 0.4756 -1.3729
H 2.7885 -0.8708 -0.0334

CC(C)C(=O)N=[N+]=[N-]:

1: C1-C2-C4-O5 17°; C2-C4-N6-N7 -178° | 0.00
2: C1-C2-C4-O5 -117°; C2-C4-N6-N7 -180° | 0.52

15
CC(C)C(=O)N=[N+]=[N-] conformer 1, 0.00 kcal/mol
C -1.1650 1.1107 0.8870
C -0.3687 0.4370 -0.2169
C -1.1346 -0.7369 -0.8331
C 0.9523 -0.0642 0.3090
O 1.2341 -0.2236 1.4695
N 1.8518 -0.3669 -0.7616
N 2.9363 -0.8238 -0.3417
N 3.9381 -1.2376 -0.0478
H -1.3674 0.4081 1.6932
H -2.1143 1.4681 0.4912
H -0.6249 1.9555 1.3096
H -0.1395 1.1499 -1.0115
H -1.3613 -1.4819 -0.0703
H -0.5621 -1.2130 -1.6262
H -2.0749 -0.3813 -1.2504

15
CC(C)C(=O)N=[N+]=[N-] conformer 2, 0.52 kcal/mol
C 1.6046 -0.3912 0.1438
C 0.2823 0.1159 0.7148
C -0.6226 -1.0428 1.1267
C -0.4151 1.0077 -0.2797
O -0.6696 2.1741 -0.1147
N -0.7514 0.3001 -1.4774
N -1.3293 1.0349 -2.3050
N -1.8530 1.6280 -3.1021
H 2.1245 -0.9821 0.8965
H 2.2529 0.4327 -0.1509
H 1.4291 -1.0217 -0.7263
H 0.4761 0.7540 1.5761
H -0.8323 -1.6867 0.2742
H -1.5686 -0.6852 1.5307
H -0.1277 -1.6376 1.8931

CC(C)[C@@H](C)CBr:

1: C1-C2-C4-C5 60°; C2-C4-C6-Br7 -60° | 0.00
2: C1-C2-C4-C5 64°; C2-C4-C6-Br7 165° | 0.65
3: C1-C2-C4-C5 52°; C2-C4-C6-Br7 170° | 0.95
4: C1-C2-C4-C5 -53°; C2-C4-C6-Br7 -73° | 2.36
5: C1-C2-C4-C5 62°; C2-C4-C6-Br7 -84° | 2.70